## Conformers of F[C@H]1CO[C@H](c2ccccc2)C1 (calculated, gas phase, atoms numbered as in the SMILES, hydrogens last, from a machine-learned potential, ±0.4 kJ/mol)

conformer: shape, relative energy (kJ/mol)
- 1: O4-C5-C6-C7 -20°, 0.0
- 2: O4-C5-C6-C7 9°, 4.6